Deprotonation enthalpies, calculated (isolated molecules, 298.15 K, machine-learned potential, ±0.5 kcal/mol)

**CCNS(=O)(=O)CSC**

ion formed: atom | deprotonation enthalpy (kcal/mol)
CC[N-]S(=O)(=O)CSC: N | 344.9
CCNS(=O)(=O)[CH-]SC: C | 356.0

**CCNS(C)(=O)=O**

CC[N-]S(C)(=O)=O: N | 348.0
[CH2-]S(=O)(=O)NCC: C | 368.2

**CCS(=O)(=O)NCC=O**

CCS(=O)(=O)[N-]CC=O: N | 339.3
CCS(=O)(=O)N[CH-]C=O: C | 340.6
C[CH-]S(=O)(=O)NCC=O: C | 364.9